Computed binding of pairs of molecules (gas phase, best geometry found, against the relaxed molecules far apart, machine-learned potential, ±0.1 kcal/mol)

pair: binding energy (kcal/mol)
- C[P@@H]C=O with pyridine, c1ccncc1: 4.4
- C=CC(C)(O)O with hydrogen chloride, Cl: 6.9
- O=C(CO)NO with chloromethane, CCl: 6.5
- ethylene, C=C with uracil, O=c1cc[nH]c(=O)[nH]1: 4.7